## Computed geometry (gas phase, Å, at the energy minimum)

### C#CC/C=N\OC(=O)CC(F)(F)F, C7H6F3NO2

Rotational constants (GHz): 2.648, 0.272, 0.259

19
C#CC/C=N\OC(=O)CC(F)(F)F
C -3.807 -3.012 1.527
C -2.781 -2.555 1.094
C -1.547 -1.977 0.573
C -1.538 -0.478 0.673
N -0.595 0.286 0.286
O 0.450 -0.499 -0.258
C 1.522 0.234 -0.699
O 2.440 -0.358 -1.175
C 1.426 1.729 -0.531
C 2.653 2.447 -1.034
F 2.492 3.767 -0.851
F 2.860 2.253 -2.335
F 3.756 2.091 -0.379
H -4.706 -3.429 1.907
H -1.399 -2.262 -0.469
H -0.683 -2.370 1.112
H -2.382 0.043 1.105
H 0.558 2.110 -1.064
H 1.283 1.980 0.518

### C=C/C=C(/Br)C(=O)CN, C6H8BrNO

Rotational constants (GHz): 1.085, 0.895, 0.495

17
C=C/C=C(/Br)C(=O)CN
C 1.558 -2.198 -2.299
C 0.900 -1.511 -1.355
C 1.243 -0.128 -1.084
C 0.676 0.699 -0.183
Br 1.350 2.475 -0.094
C -0.452 0.364 0.736
O -0.813 -0.787 0.872
C -1.151 1.487 1.490
N -2.291 1.066 2.271
H 2.356 -1.743 -2.872
H 1.313 -3.227 -2.514
H 0.112 -1.968 -0.778
H 2.042 0.283 -1.691
H -1.452 2.253 0.772
H -0.417 1.970 2.138
H -2.968 0.617 1.667
H -2.004 0.349 2.925

### C=C/C=C(\Br)C(=O)CN, C6H8BrNO

Rotational constants (GHz): 1.434, 0.763, 0.501

17
C=C/C=C(\Br)C(=O)CN
C 1.615 2.994 -1.648
C 0.559 2.393 -1.082
C 0.623 1.030 -0.610
C -0.358 0.326 -0.019
Br -2.066 1.083 0.292
C -0.125 -1.085 0.418
O 0.952 -1.604 0.212
C -1.242 -1.845 1.115
N -0.900 -3.191 1.514
H 2.555 2.473 -1.769
H 1.559 4.014 -1.998
H -0.375 2.927 -0.966
H 1.557 0.492 -0.734
H -1.559 -1.268 1.986
H -2.108 -1.863 0.450
H -0.102 -3.165 2.136
H -0.586 -3.712 0.705

### CC(=O)NCN[C@H](c1ccccc1)C1CC1, C13H18N2O

Rotational constants (GHz): 0.745, 0.304, 0.238

34
CC(=O)NCN[C@H](c1ccccc1)C1CC1
C 2.531 4.007 1.885
C 1.419 3.000 1.745
O 0.244 3.305 1.864
N 1.807 1.713 1.525
C 0.814 0.692 1.310
N 0.186 0.832 0.004
C -0.839 -0.185 -0.216
C -0.214 -1.547 -0.422
C 0.907 -1.697 -1.240
C 1.451 -2.955 -1.464
C 0.882 -4.081 -0.874
C -0.233 -3.939 -0.057
C -0.774 -2.677 0.167
C -1.672 0.214 -1.407
C -3.092 -0.253 -1.492
C -2.792 1.195 -1.206
H 3.464 3.669 1.437
H 2.218 4.939 1.426
H 2.701 4.189 2.945
H 2.746 1.543 1.216
H 0.085 0.764 2.124
H 1.299 -0.281 1.363
H -0.269 1.739 -0.016
H -1.518 -0.260 0.650
H 1.350 -0.816 -1.685
H 2.321 -3.061 -2.098
H 1.308 -5.059 -1.047
H -0.677 -4.807 0.410
H -1.637 -2.567 0.812
H -1.119 0.279 -2.335
H -3.468 -0.856 -0.679
H -3.484 -0.508 -2.464
H -2.963 1.551 -0.200
H -2.985 1.918 -1.984

### CC(C)c1ccc(NC(=O)[C@H]2CC[C@H]3CCC[C@@H]3C2)c([N+](=O)[O-])c1, C19H26N2O3

Rotational constants (GHz): 0.589, 0.089, 0.082

50
CC(C)c1ccc(NC(=O)[C@H]2CC[C@H]3CCC[C@@H]3C2)c([N+](=O)[O-])c1
C -5.618 -1.344 -3.622
C -4.463 -2.345 -3.613
C -4.923 -3.699 -3.077
C -3.289 -1.806 -2.831
C -3.375 -1.554 -1.458
C -2.314 -1.042 -0.736
C -1.089 -0.743 -1.357
N -0.020 -0.211 -0.649
C 0.082 0.026 0.704
O -0.780 -0.243 1.517
C 1.372 0.721 1.096
C 1.066 2.203 1.355
C 2.358 3.004 1.590
C 3.425 2.147 2.270
C 4.390 2.863 3.213
C 4.899 1.765 4.179
C 3.995 0.535 3.936
C 2.798 1.078 3.159
C 1.994 0.067 2.345
C -1.006 -1.005 -2.739
N 0.202 -0.755 -3.524
O 0.216 -1.109 -4.690
O 1.162 -0.192 -2.987
C -2.087 -1.526 -3.452
H -5.984 -1.167 -2.610
H -5.306 -0.388 -4.039
H -6.449 -1.725 -4.216
H -4.127 -2.484 -4.643
H -5.279 -3.612 -2.049
H -4.111 -4.425 -3.091
H -5.743 -4.086 -3.681
H -4.298 -1.759 -0.931
H -2.403 -0.860 0.321
H 0.778 0.019 -1.221
H 2.077 0.661 0.262
H 0.505 2.625 0.520
H 0.416 2.257 2.230
H 2.733 3.391 0.641
H 2.130 3.870 2.215
H 4.010 1.622 1.505
H 5.199 3.369 2.687
H 3.839 3.625 3.768
H 4.834 2.104 5.212
H 5.944 1.522 3.992
H 4.514 -0.195 3.311
H 3.713 0.030 4.859
H 2.129 1.591 3.861
H 2.645 -0.753 2.031
H 1.193 -0.363 2.946
H -1.957 -1.702 -4.509

### CC(C)c1ccc(NC(=O)[C@H]2CC[C@@H]3CCC[C@H]3C2)c([N+](=O)[O-])c1, C19H26N2O3

Rotational constants (GHz): 0.592, 0.088, 0.081

50
CC(C)c1ccc(NC(=O)[C@H]2CC[C@@H]3CCC[C@H]3C2)c([N+](=O)[O-])c1
C 5.865 -1.394 -3.359
C 4.742 -0.558 -3.970
C 4.181 -1.235 -5.219
C 3.650 -0.282 -2.964
C 2.917 -1.318 -2.376
C 1.911 -1.080 -1.460
C 1.577 0.229 -1.072
N 0.571 0.482 -0.150
C -0.344 -0.398 0.388
O -0.374 -1.589 0.148
C -1.364 0.276 1.284
C -2.605 0.616 0.441
C -3.717 1.238 1.285
C -4.049 0.318 2.444
C -5.061 0.790 3.482
C -4.762 -0.077 4.731
C -3.398 -0.758 4.460
C -2.815 0.028 3.291
C -1.718 -0.623 2.472
C 2.318 1.268 -1.667
N 2.082 2.681 -1.372
O 1.296 2.981 -0.467
O 2.676 3.515 -2.031
C 3.330 1.009 -2.593
H 6.294 -0.902 -2.487
H 6.658 -1.556 -4.089
H 5.495 -2.371 -3.047
H 5.158 0.409 -4.264
H 4.968 -1.384 -5.958
H 3.763 -2.212 -4.975
H 3.392 -0.636 -5.672
H 3.136 -2.346 -2.636
H 1.357 -1.893 -1.025
H 0.480 1.454 0.102
H -0.942 1.212 1.666
H -2.324 1.286 -0.374
H -2.968 -0.310 -0.014
H -4.594 1.426 0.663
H -3.388 2.206 1.677
H -4.390 -0.643 2.035
H -4.883 1.845 3.702
H -6.092 0.698 3.143
H -5.541 -0.820 4.893
H -4.721 0.538 5.628
H -3.545 -1.795 4.150
H -2.750 -0.768 5.335
H -2.448 0.992 3.669
H -0.825 -0.807 3.074
H -2.054 -1.590 2.093
H 3.858 1.852 -3.012